Calculated geometry (isolated molecules, Å, at the energy minimum)

C#CCCOC(=O)OC[N+](=O)[O-], C6H7NO5

Rotational constants (GHz): 2.275, 0.416, 0.380

19
C6H7NO5
H -3.073 1.190 0.505
C 1.186 -0.867 0.985
C 1.697 -0.994 -0.442
O -1.194 2.044 -1.641
H 0.855 -0.957 -1.133
H 2.353 -0.153 -0.665
O -1.128 1.745 0.944
H -2.741 2.936 0.813
O -1.345 -0.396 0.240
C -2.370 2.010 0.394
H 0.482 -1.660 1.220
C 2.421 -2.251 -0.606
N -2.261 2.241 -1.097
C -0.690 0.481 0.730
O -3.295 2.607 -1.626
O 0.550 0.412 1.174
C 3.012 -3.297 -0.697
H 2.005 -0.875 1.696
H 3.535 -4.215 -0.795

C#CCCOC(=O)OCc1ccc([N+](=O)[O-])cc1, C12H11NO5

Rotational constants (GHz): 0.633, 0.191, 0.160

29
C12H11NO5
C 1.995 -0.517 -0.312
H 1.903 -3.842 -1.045
H 1.657 0.314 1.633
O 1.449 -5.267 0.807
O 1.006 1.227 -1.678
H 2.475 1.578 -0.260
C 1.724 -0.595 1.053
H -5.863 3.267 1.319
O 1.139 -4.289 2.714
C 2.059 -1.687 -1.070
H 1.310 -1.912 2.716
C 2.196 0.813 -0.980
H -2.673 3.136 -1.746
C 1.521 -1.826 1.662
N 1.376 -4.275 1.516
C -2.079 2.671 -0.966
H -1.703 3.429 -0.284
C -4.064 2.242 0.396
O 0.192 2.029 0.273
H -3.203 0.846 -0.912
C -2.892 1.625 -0.217
C 0.080 1.793 -0.902
H 2.269 -1.628 -2.130
C 1.591 -2.968 0.880
C 1.856 -2.925 -0.480
H -2.270 1.167 0.551
H 2.949 0.745 -1.760
C -5.018 2.795 0.883
O -0.981 2.056 -1.659

C#CCOC(=O)OCC#N, C6H5NO3

Rotational constants (GHz): 4.020, 0.626, 0.619

15
C6H5NO3
O -1.576 0.355 -0.183
C 1.847 -1.014 1.696
N -1.775 2.317 -2.968
O 0.069 0.512 1.199
O 0.516 -0.016 -0.957
C -1.881 1.363 -2.326
C 1.469 0.381 1.498
H -3.108 -0.068 -1.412
H -1.532 -0.675 -1.983
C 2.162 -2.161 1.875
C -0.240 0.254 -0.068
C -2.051 0.154 -1.509
H 2.440 -3.175 2.029
H 2.053 0.825 0.696
H 1.606 0.948 2.413